Electron affinities of radicals (calculated, isolated molecules, 298.15 K, machine-learned potential, ±0.6 kcal/mol)

{"radical": "C=CC(OC(=O)[CH]OC)C(=O)OC", "anion": "C=CC(OC(=O)[CH-]OC)C(=O)OC", "electron_affinity_kcal_per_mol": 38.2}
{"radical": "C=CC(OC(=O)[CH]O)c1ccc([N+](=O)[O-])cc1", "anion": "C=CC(OC(=O)[CH-]O)c1ccc([N+](=O)[O-])cc1", "electron_affinity_kcal_per_mol": 41.2}
{"radical": "C=CC(OC(=O)[CH]Oc1ccccc1)C(C)(C)C", "anion": "C=CC(OC(=O)[CH-]Oc1ccccc1)C(C)(C)C", "electron_affinity_kcal_per_mol": 43.0}
{"radical": "C=CC(OC(=O)[CH]Oc1ccccc1)C1CCC1", "anion": "C=CC(OC(=O)[CH-]Oc1ccccc1)C1CCC1", "electron_affinity_kcal_per_mol": 44.3}
{"radical": "C=CC(OC(=O)[CH]OC(C)=O)c1ccc(C)cc1", "anion": "C=CC(OC(=O)[CH-]OC(C)=O)c1ccc(C)cc1", "electron_affinity_kcal_per_mol": 45.2}
{"radical": "C=C[C](OC(=O)COC)C(=O)OC", "anion": "C=C[C-](OC(=O)COC)C(=O)OC", "electron_affinity_kcal_per_mol": 46.4}
{"radical": "C=C[C](OC(=O)COC(C)=O)S(C)=O", "anion": "C=C[C-](OC(=O)COC(C)=O)S(C)=O", "electron_affinity_kcal_per_mol": 46.6}
{"radical": "C=C[C](OC(=O)CP(C)C)C(=O)O", "anion": "C=C[C-](OC(=O)CP(C)C)C(=O)O", "electron_affinity_kcal_per_mol": 47.8}
{"radical": "C=CC(OC(=O)[CH]Oc1ccccc1)P(C)C", "anion": "C=CC(OC(=O)[CH-]Oc1ccccc1)P(C)C", "electron_affinity_kcal_per_mol": 48.9}
{"radical": "[CH2]C(=O)OCC(=O)OC(C=C)c1ccc(C)cc1", "anion": "C=CC(OC(=O)COC([CH2-])=O)c1ccc(C)cc1", "electron_affinity_kcal_per_mol": 50.8}
{"radical": "[CH2]S(=O)C(C=C)OC(=O)COC(C)=O", "anion": "C=CC(OC(=O)COC(C)=O)S([CH2-])=O", "electron_affinity_kcal_per_mol": 53.7}
{"radical": "[CH2]C(=O)OCC(=O)OC(C=C)S(C)=O", "anion": "C=CC(OC(=O)COC([CH2-])=O)S(C)=O", "electron_affinity_kcal_per_mol": 55.6}
{"radical": "C=CC(OC(=O)[CH]OC(C)=O)S(C)=O", "anion": "C=CC(OC(=O)[CH-]OC(C)=O)S(C)=O", "electron_affinity_kcal_per_mol": 56.8}
{"radical": "C=CC(OC(=O)[CH]P(C)C)C(=O)O", "anion": "C=CC(OC(=O)[CH-]P(C)C)C(=O)O", "electron_affinity_kcal_per_mol": 63.8}
{"radical": "C=CC(OC(=O)C[O])c1ccc([N+](=O)[O-])cc1", "anion": "C=CC(OC(=O)C[O-])c1ccc([N+](=O)[O-])cc1", "electron_affinity_kcal_per_mol": 66.0}
{"radical": "C=CC(OC(=O)CP(C)C)C([O])=O", "anion": "C=CC(OC(=O)CP(C)C)C(=O)[O-]", "electron_affinity_kcal_per_mol": 93.7}